Electron affinities of radicals (calculated, isolated molecules, 298.15 K, ±2 kJ/mol)

radical: anion; electron affinity (kJ/mol)
- N#C[C](O)C=COC(F)(F)F: N#C[C-](O)C=COC(F)(F)F; 178
- [NH]C=CC(O)c1cccs1: [NH-]C=CC(O)c1cccs1; 183
- N#Cc1ccc(C=CC(O)C[NH])cc1: N#Cc1ccc(C=CC(O)C[NH-])cc1; 184
- [NH]C(O)C=CC(F)(F)F: [NH-]C(O)C=CC(F)(F)F; 193
- [NH]c1ccc(C(O)C=CCF)cc1: [NH-]c1ccc(C(O)C=CCF)cc1; 196
- [NH]c1ccc(C(O)C=CB(O)O)cc1: [NH-]c1ccc(C(O)C=CB(O)O)cc1; 207
- Nc1ccc(C([O])C=CCF)cc1: Nc1ccc(C([O-])C=CCF)cc1; 240
- NC=CC([O])c1cccs1: NC=CC([O-])c1cccs1; 253
- Cc1ccc(C([O])C=CC(=O)O)cc1: Cc1ccc(C([O-])C=CC(=O)O)cc1; 264
- NC([O])C=CC(F)(F)F: NC([O-])C=CC(F)(F)F; 265
- N#Cc1ccc(C=CC([O])CN)cc1: N#Cc1ccc(C=CC([O-])CN)cc1; 269
- Cc1ccc(C([O])C=CCO)cc1: Cc1ccc(C([O-])C=CCO)cc1; 290
- N#Cc1ccc(C=CC([O])O)cc1: N#Cc1ccc(C=CC([O-])O)cc1; 295
- Nc1ccc(C(O)C=CB([O])O)cc1: Nc1ccc(C(O)C=CB([O-])O)cc1; 300
- NC(=O)C=CC([O])F: NC(=O)C=CC([O-])F; 309
- N#CC([O])C=COC(F)(F)F: N#CC([O-])C=COC(F)(F)F; 326
- N#Cc1ccc(C=CC(O)B([O])O)cc1: N#Cc1ccc(C=CC(O)B([O-])O)cc1; 343
- [NH]C(=O)C=CC(O)F: [NH-]C(=O)C=CC(O)F; 361
- Cc1ccc(C(O)C=CC([O])=O)cc1: Cc1ccc(C(O)C=CC(=O)[O-])cc1; 381